Computed electron affinities of radicals (isolated molecules, 298.15 K, machine-learned potential, ±0.5 kcal/mol)

radical	anion	electron affinity (kcal/mol)
[O]c1ccnc(F)c1	[O-]c1ccnc(F)c1	76.0